Enthalpies of isomers (computed, gas phase, 298.15 K, ±1.1 kJ/mol):

C4H12N2

| isomer | ΔH relative to the lowest isomer listed (kJ/mol) |
| --- | --- |
| CC[C@@H](N)CN | 0 |
| C[C@@H](N)CCN | 1 |
| CC(CN)CN | 8 |
| NCCCCN | 18 |
| CCCNCN | 25 |
| C[C@@H](N)N(C)C | 37 |

C13H18OS

| isomer | ΔH relative to the lowest isomer listed (kJ/mol) |
| --- | --- |
| CO[C@@H]1CCC[C@@H](Sc2ccccc2)C1 | 0 |
| CO[C@@H]1CCC[C@H](Sc2ccccc2)C1 | 1 |

C10H9NO3

| isomer | ΔH relative to the lowest isomer listed (kJ/mol) |
| --- | --- |
| O=C[C@@H]1NC(=O)[C@H]1Oc1ccccc1 | 0 |
| O=C[C@@H]1NC(=O)[C@@H]1Oc1ccccc1 | 1 |

C11H19NO4

| isomer | ΔH relative to the lowest isomer listed (kJ/mol) |
| --- | --- |
| COC(=O)[C@@H]1CC[C@H](C(C)C)[C@@H]([N+](=O)[O-])C1 | 0 |
| COC(=O)[C@@H]1CC[C@@H](C(C)C)[C@H]([N+](=O)[O-])C1 | 1 |
| COC(=O)[C@@H]1CC[C@@H](C(C)C)[C@@H]([N+](=O)[O-])C1 | 6 |
| COC(=O)[C@@H]1CC[C@H](C(C)C)[C@H]([N+](=O)[O-])C1 | 9 |

C15H18FN3O4

| isomer | ΔH relative to the lowest isomer listed (kJ/mol) |
| --- | --- |
| COC(=O)C1(NC(=O)c2ccc(N)cc2/C(F)=N/O)CCCC1 | 0 |
| COC(=O)C1(NC(=O)c2ccc(N)cc2/C(F)=N\O)CCCC1 | 10 |

C12H13ClOS

| isomer | ΔH relative to the lowest isomer listed (kJ/mol) |
| --- | --- |
| C=C[C@@H](CO)S/C=C\c1ccc(Cl)cc1 | 0 |
| C=C[C@@H](CO)S/C=C/c1ccc(Cl)cc1 | 1 |

C11H7F3N2

| isomer | ΔH relative to the lowest isomer listed (kJ/mol) |
| --- | --- |
| N#Cc1ccc(/N=C/C=C/C(F)(F)F)cc1 | 0 |
| N#Cc1ccc(/N=C\C=C\C(F)(F)F)cc1 | 12 |
| N#Cc1ccc(/N=C/C=C\C(F)(F)F)cc1 | 15 |
| N#Cc1ccc(/N=C\C=C/C(F)(F)F)cc1 | 22 |

C7H13N3

| isomer | ΔH relative to the lowest isomer listed (kJ/mol) |
| --- | --- |
| CC(C)(C)c1cnc(N)[nH]1 | 0 |
| CC(C)(C)Cc1ncn[nH]1 | 28 |
| Cc1nnc(C(C)(C)C)[nH]1 | 34 |
| CC(C)(C)n1ccc(N)n1 | 64 |
| Cc1nncn1C(C)(C)C | 66 |
| CC(C)(C)Cc1cn[nH]n1 | 91 |
| Cc1cn(C(C)(C)C)nn1 | 99 |
| CCn1nccc1N(C)C | 138 |
| CN(C)CCc1cc[nH]n1 | 139 |